Computed conformers of C=CO[C@H](/C=C/C(F)F)C1CCC1 (isolated molecules, atoms numbered as in the SMILES, hydrogens last, from a machine-learned potential, ±0.4 kJ/mol)

conformer	shape	relative energy (kJ/mol)
1	C1-C2-O3-C4 6°; C2-O3-C4-C5 -81°; O3-C4-C5-C6 -9°; C5-C6-C7-F8 -122°; O3-C4-C10-C11 52°	0.0
2	C1-C2-O3-C4 7°; C2-O3-C4-C5 -82°; O3-C4-C5-C6 -5°; C5-C6-C7-F8 -6°; O3-C4-C10-C11 -67°	2.1
3	C1-C2-O3-C4 171°; C2-O3-C4-C5 -78°; O3-C4-C5-C6 -7°; C5-C6-C7-F8 -123°; O3-C4-C10-C11 53°	4.7
4	C1-C2-O3-C4 6°; C2-O3-C4-C5 -80°; O3-C4-C5-C6 -10°; C5-C6-C7-F8 -123°; O3-C4-C10-C11 175°	5.3
5	C1-C2-O3-C4 1°; C2-O3-C4-C5 -80°; O3-C4-C5-C6 -128°; C5-C6-C7-F8 -123°; O3-C4-C10-C11 -61°	5.8